## Calculated electron affinities of radicals (gas phase, 298.15 K, ±2 kJ/mol)

radical,anion,electron affinity (kJ/mol)
[CH2]C(=O)NCC(C)(C)N(C)C,[CH2-]C(=O)NCC(C)(C)N(C)C,146.2
CC(=O)[N]CC(C)(C)N(C)C,CC(=O)[N-]CC(C)(C)N(C)C,262.6
[CH2]C(=O)NCC(C)(C)NC(C)=O,[CH2-]C(=O)NCC(C)(C)NC(C)=O,211.7
CC(=O)[N]CC(C)(C)NC(C)=O,CC(=O)[N-]CC(C)(C)NC(C)=O,317.5
CC(=O)[N]C(C)(C)CNC(C)=O,CC(=O)[N-]C(C)(C)CNC(C)=O,323.9
[CH2]C(=O)NC(C)(C)CNC(C)=O,[CH2-]C(=O)NC(C)(C)CNC(C)=O,211.1
[CH2]C(=O)NCC(C)(C)O,[CH2-]C(=O)NCC(C)(C)O,195.4
CC(=O)[N]CC(C)(C)O,CC(=O)[N-]CC(C)(C)O,296.1
CC(=O)NCC(C)(C)[O],CC(=O)NCC(C)(C)[O-],255.5
[CH2]C(=O)NCC(C)(C)OC(C)=O,[CH2-]C(=O)NCC(C)(C)OC(C)=O,158.1
CC(=O)[N]CC(C)(C)OC(C)=O,CC(=O)[N-]CC(C)(C)OC(C)=O,276.7
[CH2]C(=O)OC(C)(C)CNC(C)=O,[CH2-]C(=O)OC(C)(C)CNC(C)=O,226.6